# Isomers of C12H13NO, calculated (isolated molecules, 298.15 K, ±0.2 kcal/mol)

isomer	ΔH relative to the lowest isomer listed (kcal/mol)
C=C/C=C(/N)C(=O)c1ccc(C)cc1	3.5
C=C/C=C(\N)C(=O)c1ccc(C)cc1	0.0